Bonds broken and formed, computed (isolated molecules, 298.15 K, bond dissociation enthalpies in kJ/mol, ±2 kJ/mol)

N#CCOCC1CC1 + O -> N#CCOO + CC1CC1: ΔH 253 kJ/mol
  broken: O-C in N#CCOCC1CC1 361, O-H in O 496
  formed: O-O in N#CCOO 192, C-H in CC1CC1 412

COC(C)(C)C + ClCl -> COC(C)(C)CCl + Cl: ΔH -117 kJ/mol
  broken: C-H in COC(C)(C)C 427, Cl-Cl in ClCl 242
  formed: C-Cl in COC(C)(C)CCl 355, H-Cl in Cl 431